Deprotonation enthalpy by substituent (computed, gas phase, 298.15 K, from a machine-learned potential, ±0.5 kcal/mol):

| substituent | molecule | product | deprotonation enthalpy (kcal/mol) |
| --- | --- | --- | --- |
| formyl | N#CC(N)(C=O)CCF | N#CC([NH-])(C=O)CCF | 358.1 |
| hydroxymethyl | N#CC(N)(CO)CCF | N#CC([NH-])(CO)CCF | 362.0 |
| H | N#CC(N)CCF | N#CC([NH-])CCF | 372.3 |
| difluoromethyl | N#CC(N)(CCF)C(F)F | N#CC([NH-])(CCF)C(F)F | 361.8 |
| isopropyl | CC(C)C(N)(C#N)CCF | CC(C)C([NH-])(C#N)CCF | 369.4 |
| methoxy | COC(N)(C#N)CCF | COC([NH-])(C#N)CCF | 361.8 |